Calculated isomers (isolated molecules, 298.15 K, ±1.4 kJ/mol):

C10H17ClF3O4PS3

| isomer | ΔH relative to the lowest isomer listed (kJ/mol) |
| --- | --- |
| C[P@@](CC(F)(F)F)[C@@H]1C[C@](Cl)(S(C)(=O)=O)CS[C@@H]1S(C)(=O)=O | 2.2 |
| C[P@@](CC(F)(F)F)[C@H]1C[C@@](Cl)(S(C)(=O)=O)CS[C@H]1S(C)(=O)=O | 0.0 |

C3H5F2NO

| isomer | ΔH relative to the lowest isomer listed (kJ/mol) |
| --- | --- |
| O=NC(CF)CF | 327.7 |
| C/C(=N\O)C(F)F | 206.7 |
| N[C@@H]1O[C@H]1C(F)F | 172.6 |
| O=C(CF)NCF | 52.3 |
| N=C(O)CC(F)F | 50.1 |
| NC(=O)CC(F)F | 0.0 |